Calculated conformers of CC(C)[C@@H]1C=C[C@H](c2cccs2)C=C1 (isolated molecules, atoms numbered as in the SMILES, hydrogens last, from a machine-learned potential, ±0.1 kcal/mol)

| conformer | shape | relative energy (kcal/mol) |
| --- | --- | --- |
| 1 | C1-C2-C4-C5 65°; C6-C7-C8-C9 116° | 0.00 |
| 2 | C1-C2-C4-C5 61°; C6-C7-C8-C9 -60° | 0.69 |
| 3 | C1-C2-C4-C5 -56°; C6-C7-C8-C9 117° | 1.00 |
| 4 | C1-C2-C4-C5 -56°; C6-C7-C8-C9 -62° | 1.86 |